## Isomers, computed (gas phase, 298.15 K)

### C6H14N4O2 (±0.02 eV)

isomer	enthalpy above the lowest of these (eV)
CC(=O)NCNC(=O)NCCN	0.000
CC(=O)NCNC(=O)[C@H](N)CN	0.209
CN(C)CNC(=O)NCC(N)=O	0.294
CN(C)[C@H](N)C(=O)NCC(N)=O	0.534
CN(C)N1CCN([N+](=O)[O-])CC1	5.943

### C7H7F3N2O3S (±0.03 eV)

isomer	enthalpy above the lowest of these (eV)
Nc1cc(S(N)(=O)=O)ccc1OC(F)(F)F	0.000
CS(=O)(=O)c1ccnc(OCC(F)(F)F)n1	0.691

### C6H10O3S (±0.009 eV)

isomer	enthalpy above the lowest of these (eV)
COC(=O)/C=C/[C@H](O)SC	0.000
COC(=O)/C=C\[C@H](O)SC	0.049

### C8H15NOS2 (±0.01 eV)

isomer	enthalpy above the lowest of these (eV)
CN(C)[C@H]1CCS[C@@H]2OC[C@@H]2S1	0.000
CN(C)[C@H]1CCS[C@H]2OC[C@H]2S1	0.021
CN(C)[C@H]1CCS[C@H]2OC[C@@H]2S1	0.256
CN(C)[C@H]1CCS[C@@H]2OC[C@H]2S1	0.303

### C13H19N7O (±0.013 eV)

isomer	enthalpy above the lowest of these (eV)
C[C@H](c1nnn[nH]1)[C@@H]1CCCO[C@H]1CNc1ncccn1	0.000
C[C@H](c1nnn[nH]1)[C@H]1CCCO[C@@H]1CNc1ncccn1	0.091
C[C@H](c1nnn[nH]1)[C@H]1CCCO[C@H]1CNc1ncccn1	0.094
C[C@H](c1nnn[nH]1)[C@@H]1CCCO[C@@H]1CNc1ncccn1	0.111

### C10H13ClF2N2O2 (±0.012 eV)

isomer	enthalpy above the lowest of these (eV)
ON[C@H]1Cc2[nH]c(COCC(F)F)cc2[C@@H]1Cl	0.000
ON[C@H]1Cc2[nH]c(COCC(F)F)cc2[C@H]1Cl	0.042

### C8H16 (±0.016 eV)

isomer	enthalpy above the lowest of these (eV)
CCC1CCCCC1	0.000
CC[C@H]1CC[C@@H](C)C1	0.167
C=C(C)C(C)(C)CC	0.680
C=CCC(C)(C)CC	0.763
C=CCCCC(C)C	0.840
C=CC[C@H](C)CCC	0.842
CC(C)(C)C1CCC1	0.902
C[C@H]1C[C@@H]1C(C)(C)C	0.928

### C5H10ClFO2 (±0.008 eV)

isomer	enthalpy above the lowest of these (eV)
O[C@@H](CCF)[C@H](O)CCl	0.000
O[C@H](CCl)[C@H](O)CCF	0.001